# Electron affinities of radicals, calculated (gas phase, 298.15 K, from a machine-learned potential, ±2 kJ/mol)

radical: anion, electron affinity (kJ/mol)
CC[N]CC(C)(C)C: CC[N-]CC(C)(C)C, 85
[NH]CC1CC(C2CC2)C(=O)O1: [NH-]CC1CC(C2CC2)C(=O)O1, 133
NCC1C[C](C2CC2)C(=O)O1: NCC1C[C-](C2CC2)C(=O)O1, 153
CC(=O)[CH]c1ccc[nH]1: CC(=O)[CH-]c1ccc[nH]1, 174
[CH2]C(=O)c1ncccc1N: [CH2-]C(=O)c1ncccc1N, 201
[CH2]C(=O)NCOC(=O)C(O)C(C)=O: [CH2-]C(=O)NCOC(=O)C(O)C(C)=O, 224
[CH2]C(=O)Cc1ccc[nH]1: [CH2-]C(=O)Cc1ccc[nH]1, 229
CC(=O)c1ncccc1[NH]: CC(=O)c1ncccc1[NH-], 233
CC(=O)CC1=CC=C[N]1: CC(=O)Cc1ccc[n-]1, 237
CC(=O)NCOC(=O)[C](O)C(C)=O: CC(=O)NCOC(=O)[C-](O)C(C)=O, 239
[CH2]C(=O)C(O)C(=O)OCNC(C)=O: [CH2-]C(=O)C(O)C(=O)OCNC(C)=O, 266
CC(=O)NCOC(=O)C([O])C(C)=O: CC(=O)NCOC(=O)C([O-])C(C)=O, 324
CC(=O)[N]COC(=O)C(O)C(C)=O: CC(=O)[N-]COC(=O)C(O)C(C)=O, 336